Relaxed molecules: calculated positions (nm); atoms in the order of the SMILES, hydrogens last

O1: at (0.0020, -0.5002, 0.1705)
N2: at (-0.0456, -0.4051, 0.2308)
O3: at (-0.0850, -0.4088, 0.3465)
C4: at (-0.0562, -0.2773, 0.1593)
C5: at (-0.0135, -0.2705, 0.0278)
C6: at (-0.0236, -0.1491, -0.0390)
C7: at (-0.0746, -0.0357, 0.0246)
C8: at (-0.0829, 0.0984, -0.0459)
C9: at (-0.1204, 0.0824, -0.1907)
C10: at (-0.0361, 0.1031, -0.2920)
C11: at (0.1073, 0.1435, -0.2742)
C12: at (0.1532, 0.1292, -0.1295)
C13: at (0.0465, 0.1819, -0.0341)
C14: at (0.0995, 0.1907, 0.1073)
O15: at (-0.0017, 0.2476, 0.1896)
C16: at (-0.1179, -0.0472, 0.1571)
C17: at (-0.1091, -0.1676, 0.2255)
H18: at (0.0259, -0.3586, -0.0204)
H19: at (0.0068, -0.1429, -0.1425)
H20: at (-0.1619, 0.1548, 0.0041)
H21: at (-0.2221, 0.0514, -0.2115)
H22: at (-0.0721, 0.0914, -0.3936)
H23: at (0.1191, 0.2474, -0.3066)
H24: at (0.1707, 0.0841, -0.3403)
H25: at (0.1733, 0.0243, -0.1067)
H26: at (0.2469, 0.1832, -0.1145)
H27: at (0.0201, 0.2835, -0.0652)
H28: at (0.1275, 0.0912, 0.1435)
H29: at (0.1891, 0.2535, 0.1077)
H30: at (0.0339, 0.2590, 0.2778)
H31: at (-0.1576, 0.0401, 0.2070)
H32: at (-0.1423, -0.1777, 0.3275)

Bonds of each atom but hydrogen, with their lengths:
O1: N2 0.1223
N2: O1 0.1223, O3 0.1223, C4 0.1468
O3: N2 0.1223
C4: N2 0.1468, C5 0.1384, C17 0.1386
C5: C4 0.1384, C6 0.1389, H18 0.1079
C6: C5 0.1389, C7 0.1397, H19 0.1081
C7: C6 0.1397, C8 0.1517, C16 0.1399
C8: C7 0.1517, C9 0.1504, C13 0.1545, H20 0.1092
C9: C8 0.1504, C10 0.1334, H21 0.1083
C10: C9 0.1334, C11 0.1500, H22 0.1084
C11: C10 0.1500, C12 0.1525, H23 0.1095, H24 0.1092
C12: C11 0.1525, C13 0.1525, H25 0.1092, H26 0.1092
C13: C8 0.1545, C12 0.1525, C14 0.1513, H27 0.1095
C14: C13 0.1513, O15 0.1423, H28 0.1095, H29 0.1094
O15: C14 0.1423, H30 0.0958
C16: C7 0.1399, C17 0.1388, H31 0.1081
C17: C4 0.1386, C16 0.1388, H32 0.1077

Double bonds: O1=N2, C9=C10
Aromatic bonds: C4:C5, C4:C17, C5:C6, C6:C7, C7:C16, C16:C17

SMILES: O=[N+]([O-])c1ccc([C@@H]2C=CCC[C@@H]2CO)cc1

C1: at (-0.2223, -0.2547, 0.2376)
S2: at (-0.2685, -0.0847, 0.2025)
O3: at (-0.3488, -0.0411, 0.3208)
C4: at (-0.1039, -0.0058, 0.2437)
O5: at (-0.0920, -0.0127, 0.3822)
C6: at (0.0111, -0.0750, 0.1806)
C7: at (0.0590, -0.0571, 0.0565)
C8: at (0.0000, 0.0381, -0.0404)
O9: at (-0.1133, 0.0809, -0.0249)
C10: at (0.0812, 0.0800, -0.1580)
C11: at (0.0151, 0.1424, -0.2642)
C12: at (0.0850, 0.1845, -0.3760)
C13: at (0.2222, 0.1644, -0.3792)
F14: at (0.2906, 0.2051, -0.4870)
C15: at (0.2912, 0.1045, -0.2755)
C16: at (0.2194, 0.0616, -0.1646)
H17: at (-0.1749, -0.2588, 0.3354)
H18: at (-0.1566, -0.2918, 0.1591)
H19: at (-0.3153, -0.3112, 0.2382)
H20: at (-0.1172, 0.0960, 0.2068)
H21: at (-0.1826, -0.0005, 0.4164)
H22: at (0.0601, -0.1464, 0.2458)
H23: at (0.1451, -0.1148, 0.0259)
H24: at (-0.0917, 0.1569, -0.2571)
H25: at (0.0360, 0.2319, -0.4597)
H26: at (0.3983, 0.0924, -0.2823)
H27: at (0.2728, 0.0159, -0.0825)

Bonds of each atom but hydrogen, with their lengths:
C1: S2 0.1796, H17 0.1088, H18 0.1089, H19 0.1088
S2: C1 0.1796, O3 0.1495, C4 0.1871
O3: S2 0.1495
C4: S2 0.1871, O5 0.1392, C6 0.1483, H20 0.1091
O5: C4 0.1392, H21 0.0976
C6: C4 0.1483, C7 0.1342, H22 0.1084
C7: C6 0.1342, C8 0.1481, H23 0.1081
C8: C7 0.1481, O9 0.1221, C10 0.1489
O9: C8 0.1221
C10: C8 0.1489, C11 0.1398, C16 0.1396
C11: C10 0.1398, C12 0.1384, H24 0.1080
C12: C11 0.1384, C13 0.1387, H25 0.1080
C13: C12 0.1387, F14 0.1340, C15 0.1382
F14: C13 0.1340
C15: C13 0.1382, C16 0.1389, H26 0.1080
C16: C10 0.1396, C15 0.1389, H27 0.1081

Double bonds: S2=O3, C6=C7, C8=O9
Aromatic bonds: C10:C11, C10:C16, C11:C12, C12:C13, C13:C15, C15:C16

C4 [C@@H]: H20, O5, C6 clockwise seen from S2
C6=C7 Z: C4 and C8 on the same side

SMILES: C[S@@](=O)[C@@H](O)/C=C\C(=O)c1ccc(F)cc1

C1: at (-0.3555, -0.1389, -0.3245)
O2: at (-0.2595, -0.0500, -0.2667)
C3: at (-0.1533, -0.1113, -0.2111)
O4: at (-0.1391, -0.2310, -0.2111)
C5: at (-0.0592, -0.0112, -0.1491)
C6: at (-0.1228, 0.0503, -0.0238)
C7: at (-0.0290, 0.1529, 0.0390)
C8: at (0.1085, 0.0941, 0.0724)
P9: at (0.0989, -0.0241, 0.2158)
C10: at (0.0725, 0.0981, 0.3506)
C11: at (0.2787, -0.0528, 0.2420)
C12: at (0.1683, 0.0291, -0.0529)
C13: at (0.0752, -0.0744, -0.1154)
H14: at (-0.3103, -0.1961, -0.4051)
H15: at (-0.3937, -0.2076, -0.2494)
H16: at (-0.4349, -0.0755, -0.3624)
H17: at (-0.0450, 0.0689, -0.2223)
H18: at (-0.2178, 0.0972, -0.0497)
H19: at (-0.1438, -0.0297, 0.0476)
H20: at (-0.0753, 0.1959, 0.1280)
H21: at (-0.0148, 0.2354, -0.0316)
H22: at (0.1747, 0.1754, 0.1044)
H23: at (-0.0294, 0.1363, 0.3479)
H24: at (0.0864, 0.0483, 0.4466)
H25: at (0.1423, 0.1818, 0.3438)
H26: at (0.2929, -0.0968, 0.3407)
H27: at (0.3173, -0.1232, 0.1686)
H28: at (0.3359, 0.0401, 0.2364)
H29: at (0.2650, -0.0162, -0.0303)
H30: at (0.1876, 0.1082, -0.1262)
H31: at (0.0586, -0.1576, -0.0468)
H32: at (0.1203, -0.1163, -0.2053)

Bonds of each atom but hydrogen, with their lengths:
C1: O2 0.1430, H14 0.1087, H15 0.1087, H16 0.1084
O2: C1 0.1430, C3 0.1346
C3: O2 0.1346, O4 0.1205, C5 0.1507
O4: C3 0.1205
C5: C3 0.1507, C6 0.1534, C13 0.1523, H17 0.1094
C6: C5 0.1534, C7 0.1525, H18 0.1091, H19 0.1093
C7: C6 0.1525, C8 0.1532, H20 0.1091, H21 0.1095
C8: C7 0.1532, P9 0.1861, C12 0.1533, H22 0.1096
P9: C8 0.1861, C10 0.1839, C11 0.1840
C10: P9 0.1839, H23 0.1089, H24 0.1090, H25 0.1092
C11: P9 0.1840, H26 0.1090, H27 0.1088, H28 0.1092
C12: C8 0.1533, C13 0.1526, H29 0.1092, H30 0.1096
C13: C5 0.1523, C12 0.1526, H31 0.1091, H32 0.1090

Double bond: C3=O4

C8 [C@@H]: H22, P9, C12 clockwise seen from C7

SMILES: COC(=O)[C@H]1CC[C@@H](P(C)C)CC1

C1: at (0.1388, 0.2191, 0.3670)
C2: at (0.0941, 0.2490, 0.2453)
C3: at (0.0500, 0.1487, 0.1426)
O4: at (0.1210, 0.1815, 0.0234)
C5: at (0.0746, 0.1266, -0.0924)
C6: at (-0.0274, 0.0422, -0.1093)
C7: at (-0.0655, -0.0091, -0.2435)
C8: at (-0.0759, -0.1624, -0.2645)
C9: at (-0.1968, -0.1373, -0.3571)
C10: at (-0.2136, 0.0000, -0.2887)
C11: at (0.0728, 0.0065, 0.1816)
C12: at (0.1824, -0.0733, 0.1821)
C13: at (0.1385, -0.2008, 0.2307)
C14: at (0.0061, -0.1879, 0.2561)
O15: at (-0.0361, -0.0619, 0.2266)
H16: at (0.1664, 0.2972, 0.4363)
H17: at (0.1486, 0.1166, 0.4000)
H18: at (0.0852, 0.3522, 0.2136)
H19: at (-0.0574, 0.1616, 0.1246)
H20: at (0.1339, 0.1613, -0.1759)
H21: at (-0.0851, 0.0055, -0.0252)
H22: at (-0.0012, 0.0340, -0.3204)
H23: at (-0.1068, -0.2109, -0.1718)
H24: at (0.0110, -0.2141, -0.3045)
H25: at (-0.2800, -0.2071, -0.3526)
H26: at (-0.1653, -0.1261, -0.4607)
H27: at (-0.2431, 0.0855, -0.3493)
H28: at (-0.2798, -0.0072, -0.2023)
H29: at (0.2811, -0.0447, 0.1507)
H30: at (0.1976, -0.2895, 0.2443)
H31: at (-0.0689, -0.2550, 0.2935)

Bonds of each atom but hydrogen, with their lengths:
C1: C2 0.1331, H16 0.1080, H17 0.1081
C2: C1 0.1331, C3 0.1502, H18 0.1083
C3: C2 0.1502, O4 0.1426, C11 0.1492, H19 0.1097
O4: C3 0.1426, C5 0.1363
C5: O4 0.1363, C6 0.1335, H20 0.1081
C6: C5 0.1335, C7 0.1486, H21 0.1084
C7: C6 0.1486, C8 0.1551, C10 0.1551, H22 0.1091
C8: C7 0.1551, C9 0.1543, H23 0.1091, H24 0.1087
C9: C8 0.1543, C10 0.1543, H25 0.1087, H26 0.1089
C10: C7 0.1551, C9 0.1543, H27 0.1089, H28 0.1091
C11: C3 0.1492, C12 0.1356, O15 0.1362
C12: C11 0.1356, C13 0.1433, H29 0.1075
C13: C12 0.1433, C14 0.1354, H30 0.1074
C14: C13 0.1354, O15 0.1361, H31 0.1074
O15: C11 0.1362, C14 0.1361

Double bonds: C1=C2, C5=C6
Aromatic bonds: C11:C12, C11:O15, C12:C13, C13:C14, C14:O15

C3 [C@@H]: H19, O4, C11 clockwise seen from C2
C5=C6 E: O4 and C7 on opposite sides

SMILES: C=C[C@@H](O/C=C/C1CCC1)c1ccco1

C1: at (-0.0261, 0.3405, 0.1144)
O2: at (-0.1218, 0.2745, 0.1958)
C3: at (-0.2064, 0.1927, 0.1230)
O4: at (-0.1391, 0.0840, 0.0626)
C5: at (-0.0894, -0.0062, 0.1520)
C6: at (-0.0088, -0.1075, 0.1180)
C7: at (0.0452, -0.1433, -0.0129)
C8: at (0.0128, -0.0765, -0.1319)
C9: at (0.0685, -0.1155, -0.2531)
C10: at (0.1567, -0.2219, -0.2553)
F11: at (0.2105, -0.2596, -0.3726)
C12: at (0.1913, -0.2908, -0.1405)
C13: at (0.1349, -0.2506, -0.0202)
H14: at (0.0280, 0.4089, 0.1788)
H15: at (0.0434, 0.2694, 0.0697)
H16: at (-0.0758, 0.3968, 0.0349)
H17: at (-0.2525, 0.2462, 0.0397)
H18: at (-0.2817, 0.1563, 0.1929)
H19: at (-0.1194, 0.0091, 0.2549)
H20: at (0.0204, -0.1714, 0.2004)
H21: at (-0.0564, 0.0061, -0.1295)
H22: at (0.0440, -0.0646, -0.3451)
H23: at (0.2604, -0.3735, -0.1461)
H24: at (0.1612, -0.3034, 0.0706)

Bonds of each atom but hydrogen, with their lengths:
C1: O2 0.1419, H14 0.1084, H15 0.1090, H16 0.1094
O2: C1 0.1419, C3 0.1384
C3: O2 0.1384, O4 0.1414, H17 0.1092, H18 0.1090
O4: C3 0.1414, C5 0.1364
C5: O4 0.1364, C6 0.1338, H19 0.1083
C6: C5 0.1338, C7 0.1461, H20 0.1083
C7: C6 0.1461, C8 0.1403, C13 0.1400
C8: C7 0.1403, C9 0.1390, H21 0.1078
C9: C8 0.1390, C10 0.1382, H22 0.1080
C10: C9 0.1382, F11 0.1344, C12 0.1383
F11: C10 0.1344
C12: C10 0.1383, C13 0.1388, H23 0.1079
C13: C7 0.1400, C12 0.1388, H24 0.1083

Double bond: C5=C6
Aromatic bonds: C7:C8, C7:C13, C8:C9, C9:C10, C10:C12, C12:C13

C5=C6 Z: O4 and C7 on the same side

SMILES: COCO/C=C\c1ccc(F)cc1

C1: at (0.1715, 0.2230, 0.1911)
C2: at (0.0767, 0.1997, 0.0990)
C3: at (0.0485, 0.0678, 0.0477)
C4: at (-0.0496, 0.0409, -0.0424)
N5: at (-0.1333, 0.1359, -0.0990)
C6: at (-0.0774, -0.0953, -0.0902)
O7: at (-0.1754, -0.1167, -0.1602)
C8: at (0.0126, -0.2158, -0.0557)
N9: at (-0.0492, -0.3319, -0.0852)
O10: at (0.1245, -0.2076, -0.0090)
H11: at (0.2308, 0.1421, 0.2314)
H12: at (0.1914, 0.3229, 0.2271)
H13: at (0.0204, 0.2839, 0.0602)
H14: at (0.1097, -0.0143, 0.0813)
H15: at (-0.1531, 0.2163, -0.0422)
H16: at (-0.2154, 0.0953, -0.1411)
H17: at (0.0030, -0.4170, -0.0765)
H18: at (-0.1356, -0.3291, -0.1362)

Bonds of each atom but hydrogen, with their lengths:
C1: C2 0.1342, H11 0.1081, H12 0.1080
C2: C1 0.1342, C3 0.1443, H13 0.1085
C3: C2 0.1443, C4 0.1359, H14 0.1078
C4: C3 0.1359, N5 0.1387, C6 0.1470
N5: C4 0.1387, H15 0.1004, H16 0.1008
C6: C4 0.1470, O7 0.1223, C8 0.1543
O7: C6 0.1223
C8: C6 0.1543, N9 0.1348, O10 0.1215
N9: C8 0.1348, H17 0.1002, H18 0.1004
O10: C8 0.1215

Double bonds: C1=C2, C3=C4, C6=O7, C8=O10

C3=C4 Z: C2 and N5 on the same side

SMILES: C=C/C=C(\N)C(=O)C(N)=O